# Enthalpies of homolysis (computed, gas phase, 298.15 K, ±0.5 kcal/mol)

## CS(=O)(=O)N1CC(C#N)CC1=O

bond	radicals formed	enthalpy of homolysis (kcal/mol)
C-S	methyl radical ([CH3]) + N#CC1CC(=O)N([S](=O)=O)C1	79.2
N-S	C[S](=O)=O + N#CC1C[N]C(=O)C1	76.4
C-C	CS(=O)(=O)N1C[CH]CC1=O + [C]#N	115.3
C-H	[CH2]S(=O)(=O)N1CC(C#N)CC1=O + hydrogen atom ([H])	104.9
C-H	CS(=O)(=O)N1[CH]C(C#N)CC1=O + hydrogen atom ([H])	96.3
C-H	CS(=O)(=O)N1C[C](C#N)CC1=O + hydrogen atom ([H])	90.3
C-H	CS(=O)(=O)N1CC(C#N)[CH]C1=O + hydrogen atom ([H])	97.4

## CS(=O)(=O)N1CC(C(F)(F)F)CC1=O

bond	radicals formed	enthalpy of homolysis (kcal/mol)
C-S	methyl radical ([CH3]) + O=C1CC(C(F)(F)F)CN1[S](=O)=O	79.1
N-S	C[S](=O)=O + O=C1CC(C(F)(F)F)C[N]1	76.7
C-C	CS(=O)(=O)N1C[CH]CC1=O + F[C](F)F	97.3
C-F	CS(=O)(=O)N1CC([C](F)F)CC1=O + fluorine atom ([F])	127.6
C-H	[CH2]S(=O)(=O)N1CC(C(F)(F)F)CC1=O + hydrogen atom ([H])	104.9
C-H	CS(=O)(=O)N1[CH]C(C(F)(F)F)CC1=O + hydrogen atom ([H])	95.3
C-H	CS(=O)(=O)N1C[C](C(F)(F)F)CC1=O + hydrogen atom ([H])	99.9
C-H	CS(=O)(=O)N1CC(C(F)(F)F)[CH]C1=O + hydrogen atom ([H])	96.4

## CS(=O)(=O)N1CC(C2CC2)CC1=O

bond	radicals formed	enthalpy of homolysis (kcal/mol)
C-S	methyl radical ([CH3]) + O=C1CC(C2CC2)CN1[S](=O)=O	78.4
N-S	C[S](=O)=O + O=C1CC(C2CC2)C[N]1	77.7
C-C	CS(=O)(=O)N1C[CH]CC1=O + [CH]1CC1	97.9
C-H	[CH2]S(=O)(=O)N1CC(C2CC2)CC1=O + hydrogen atom ([H])	104.7
C-H	CS(=O)(=O)N1[CH]C(C2CC2)CC1=O + hydrogen atom ([H])	96.1
C-H	CS(=O)(=O)N1C[C](C2CC2)CC1=O + hydrogen atom ([H])	95.3
C-H	CS(=O)(=O)N1CC([C]2CC2)CC1=O + hydrogen atom ([H])	107.0
C-H	CS(=O)(=O)N1CC(C2[CH]C2)CC1=O + hydrogen atom ([H])	109.2
C-H	CS(=O)(=O)N1CC(C2CC2)[CH]C1=O + hydrogen atom ([H])	95.3

## CS(=O)(=O)N1CC(C=O)CC1=O

bond	radicals formed	enthalpy of homolysis (kcal/mol)
C-S	methyl radical ([CH3]) + O=CC1CC(=O)N([S](=O)=O)C1	79.2
N-S	C[S](=O)=O + O=CC1C[N]C(=O)C1	77.4
C-C	CS(=O)(=O)N1C[CH]CC1=O + formyl radical ([CH]=O)	80.5
C-H	[CH2]S(=O)(=O)N1CC(C=O)CC1=O + hydrogen atom ([H])	105.1
C-H	CS(=O)(=O)N1[CH]C(C=O)CC1=O + hydrogen atom ([H])	94.5
C-H	CS(=O)(=O)N1C[C](C=O)CC1=O + hydrogen atom ([H])	88.9
C-H	CS(=O)(=O)N1CC([C]=O)CC1=O + hydrogen atom ([H])	90.4
C-H	CS(=O)(=O)N1CC(C=O)[CH]C1=O + hydrogen atom ([H])	96.1

## CS(=O)(=O)N1CC(CN)CC1=O

bond	radicals formed	enthalpy of homolysis (kcal/mol)
C-S	methyl radical ([CH3]) + NCC1CC(=O)N([S](=O)=O)C1	77.6
N-S	C[S](=O)=O + NCC1C[N]C(=O)C1	77.3
C-C	CS(=O)(=O)N1C[CH]CC1=O + [CH2]N	81.5
C-N	[CH2]C1CC(=O)N(S(C)(=O)=O)C1 + amino radical ([NH2])	86.2
C-H	[CH2]S(=O)(=O)N1CC(CN)CC1=O + hydrogen atom ([H])	104.5
C-H	CS(=O)(=O)N1[CH]C(CN)CC1=O + hydrogen atom ([H])	95.5
C-H	CS(=O)(=O)N1C[C](CN)CC1=O + hydrogen atom ([H])	97.2
C-H	CS(=O)(=O)N1CC([CH]N)CC1=O + hydrogen atom ([H])	91.5
N-H	CS(=O)(=O)N1CC(C[NH])CC1=O + hydrogen atom ([H])	99.6
C-H	CS(=O)(=O)N1CC(CN)[CH]C1=O + hydrogen atom ([H])	95.1

## CS(=O)(=O)N1CC(F)CC1=O

bond	radicals formed	enthalpy of homolysis (kcal/mol)
C-S	methyl radical ([CH3]) + O=C1CC(F)CN1[S](=O)=O	78.9
N-S	C[S](=O)=O + O=C1CC(F)C[N]1	77.5
C-F	CS(=O)(=O)N1C[CH]CC1=O + fluorine atom ([F])	112.3
C-H	[CH2]S(=O)(=O)N1CC(F)CC1=O + hydrogen atom ([H])	104.9
C-H	CS(=O)(=O)N1[CH]C(F)CC1=O + hydrogen atom ([H])	95.4
C-H	CS(=O)(=O)N1C[C](F)CC1=O + hydrogen atom ([H])	101.1
C-H	CS(=O)(=O)N1CC(F)[CH]C1=O + hydrogen atom ([H])	98.2